## Reaction thermochemistry (calculated, gas phase, 298.15 K, from a machine-learned potential, ±2 kJ/mol)

reaction: ΔH (kJ/mol)
- N#CCC(O)CC=O + ClCl ⇌ N#CC(Cl)C(O)CC=O + Cl: -90.6
- N#CCC(O)CC=O ⇌ N#CCC=CC=O + O: 50.3
- N#CCC(O)CC=O + CN ⇌ CN=CCC(O)CC#N + O: -29.1
- N#CCC(O)CC=O + CO ⇌ COC(O)CC(O)CC#N: -48.8
- NC(=O)C(O)CC=O ⇌ NC(=O)C=CC=O + O: 54.5
- NC(=O)C(O)CC=O + CO ⇌ COC(O)CC(O)C(N)=O: -42.1
- NC(=O)C(O)CC=O + CN ⇌ CN=CCC(O)C(N)=O + O: -25.9
- NC(=O)C(O)CC=O + NO ⇌ NC(=O)C(O)CC=NO + O: -52.8
- O=CCC(O)B(O)O + C#N ⇌ N#CC(O)CC(O)B(O)O: -48.6
- O=CCC(O)B(O)O + OO ⇌ O=C(O)CC(O)B(O)O + O: -371.8
- O=CCC(O)B(O)O ⇌ O=CCC(=O)B(O)O + [H][H]: 92.0
- O=CCC(O)B(O)O + C ⇌ CC(O)B(O)O + CC=O: 22.0
- O=CCC(O)Br + O ⇌ OC(O)CC(O)Br: -38.6
- O=CCC(O)Br + CN ⇌ CN=CCC(O)Br + O: -32.9
- O=CCC(O)Br + OO ⇌ O=C(O)CC(O)Br + O: -374.4
- O=CCC(O)Br + NO ⇌ ON=CCC(O)Br + O: -53.9